## Computed enthalpies of isomers (gas phase, 298.15 K)

### C17H27ClN2O4 (±1.4 kJ/mol)

isomer: enthalpy above the lowest of these (kJ/mol)
COC(=O)[C@@H]1CC[C@@](/C=N\O)(CCCC2CCC2)[C@H](C(N)=O)[C@@H]1Cl: 34.9
COC(=O)[C@@H]1CC[C@@](/C=N\O)(CCCC2CCC2)[C@H](C(N)=O)[C@H]1Cl: 30.3
COC(=O)[C@@H]1CC[C@@](/C=N/O)(CCCC2CCC2)[C@H](C(N)=O)[C@@H]1Cl: 18.8
COC(=O)[C@@H]1CC[C@@](/C=N/O)(CCCC2CCC2)[C@@H](C(N)=O)[C@H]1Cl: 0.0

### C13H9F3O2 (±3 kJ/mol)

C#C/C=C/C(=O)OCc1ccc(C(F)(F)F)cc1: 250.6
C#CCC(=O)CC(=O)c1ccc(C(F)(F)F)cc1: 239.2
CC#CC(=O)CC(=O)c1ccc(C(F)(F)F)cc1: 231.6
C#C[C@@H]1C(=O)OC[C@H]1c1ccc(C(F)(F)F)cc1: 208.9
O=C(Cc1ccco1)c1ccc(C(F)(F)F)cc1: 122.3
FC(F)(F)Oc1cccc(Oc2ccccc2)c1: 102.0
COC(=O)c1cccc2ccc(C(F)(F)F)cc12: 9.1
CC(=O)Oc1cccc2ccc(C(F)(F)F)cc12: 0.0

### C11H14N2 (±1 kJ/mol)

c1ncc2c(n1)[C@@H]1CCCC[C@H]1C2: 6.1
c1ncc2c(n1)[C@@H]1CCCC[C@@H]1C2: 0.0